**Tautomeric equilibria, calculated (gas phase, 298.15 K, from a machine-learned potential, ±1.4 kJ/mol)**

| tautomer A | tautomer B | ΔH (A to B) (kJ/mol) | ΔG (A to B) (kJ/mol) |
| --- | --- | --- | --- |
| C=C(O)OC(C)O | CC(=O)OC(C)O | -115 | -118 |